# Calculated tautomers (isolated molecules, 298.15 K, machine-learned potential, ±0.5 kcal/mol)

tautomer A,tautomer B,ΔH (A to B) (kcal/mol),ΔG (A to B) (kcal/mol)
C=CC=C(C)O,C=CCC(=C)O,5.8,5.8
CC=CC(C)=O,C=CCC(=C)O,15.9,16.3
C=C(O)C=CC,C=CCC(=C)O,5.3,5.1
C=CCC(C)=O,C=CCC(=C)O,11.2,11.9
C=CCC=C(C)O,C=CCCC(=C)O,2.2,1.9
C=CCCC(C)=O,C=CCCC(=C)O,12.0,12.4
C=CCC=C(O)CC(=C)C,C=CCCC(O)=CC(=C)C,-2.4,-2.0
C=CCCC(=O)C=C(C)C,C=CCCC(O)=CC(=C)C,9.8,11.0
C=CCC=C(O)C=C(C)C,C=CCCC(O)=CC(=C)C,-0.4,-0.1
C=CCCC(=O)CC(=C)C,C=CCCC(O)=CC(=C)C,7.3,7.2
C=CCC=C(O)CC1CC1,C=CCCC(O)=CC1CC1,-1.1,-1.0
C=CCCC(=O)CC1CC1,C=CCCC(O)=CC1CC1,8.4,8.8
CC#CCC(=O)C=C(C)O,CC#CC=C(O)CC(C)=O,6.9,6.1
C=C(O)C=C(O)CC#CC,CC#CC=C(O)CC(C)=O,-11.6,-12.3
CC#CCC(=O)CC(C)=O,CC#CC=C(O)CC(C)=O,3.5,3.7
CC#CCC(O)=CC(C)=O,CC#CC=C(O)CC(C)=O,6.9,6.5
CC#CCC(O)=COC(C)=O,CC#CC=C(O)COC(C)=O,-5.1,-5.1
C=C(O)OCC(O)=CC#CC,CC#CC=C(O)COC(C)=O,-26.3,-27.0
CC#CCC(=O)COC(C)=O,CC#CC=C(O)COC(C)=O,4.0,3.8
C=C(O)OCC(=O)CC#CC,CC#CC=C(O)COC(C)=O,-22.8,-23.7
C=C(O)CC(=O)CC(C)C,CC(=O)C=C(O)CC(C)C,-13.9,-14.4
CC(O)=CC(=O)CC(C)C,CC(=O)C=C(O)CC(C)C,-0.1,-0.7
C=C(O)C=C(O)CC(C)C,CC(=O)C=C(O)CC(C)C,-18.7,-19.1
CC(O)=CC(O)=CC(C)C,CC(=O)C=C(O)CC(C)C,-18.3,-18.3
CC(O)=CC(O)=CCF,CC(=O)C=C(O)CCF,-16.4,-16.6
C=C(O)CC(O)=CCF,CC(=O)C=C(O)CCF,-23.9,-24.3
C=C(O)CC(=O)CCF,CC(=O)C=C(O)CCF,-14.0,-14.1
C=C(O)C=C(O)CCF,CC(=O)C=C(O)CCF,-18.3,-18.6
CC(=O)CC(O)=CCN,CC(=O)C=C(O)CCN,-9.3,-9.5
CC(=O)CC(=O)CCN,CC(=O)C=C(O)CCN,-2.3,-2.3
C=C(O)CC(=O)CCN,CC(=O)C=C(O)CCN,-12.4,-12.9
C=C(O)CC(O)=CCN,CC(=O)C=C(O)CCN,-18.9,-20.1
C=C(O)CC(O)=CS(C)=O,CC(=O)C=C(O)CS(C)=O,-17.4,-18.1
C=C(O)C=C(O)CS(C)=O,CC(=O)C=C(O)CS(C)=O,-18.1,-18.4
C=C(O)CC(=O)CS(C)=O,CC(=O)C=C(O)CS(C)=O,-10.6,-11.6
CC(O)=CC(O)=CS(C)=O,CC(=O)C=C(O)CS(C)=O,-8.3,-9.1
CC(=O)CC(=O)Cc1ccccc1,CC(=O)C=C(O)Cc1ccccc1,-3.4,-2.9
CC(O)=CC(=O)Cc1ccccc1,CC(=O)C=C(O)Cc1ccccc1,-0.2,-0.8
C=C(O)CC(O)=Cc1ccccc1,CC(=O)C=C(O)Cc1ccccc1,-22.0,-22.6
CC(=O)CC(O)=Cc1ccccc1,CC(=O)C=C(O)Cc1ccccc1,-9.5,-9.7
C=C(O)CCC(=C)O,CC(=O)CC=C(C)O,-15.9,-16.3
C=C(O)CCC(C)=O,CC(=O)CC=C(C)O,-2.4,-2.2
CC(=O)CCC(C)=O,CC(=O)CC=C(C)O,9.4,10.0
CC(O)=CC=C(C)O,CC(=O)CC=C(C)O,-10.2,-10.2